Computed geometry and vibrations (gas phase, Å, at the energy minimum):

C=C[C@@H](OC)OC(=O)Cc1ccc(OC)cc1, C13H16O4

Vibrational wavenumbers, cm⁻¹: 20, 27, 32, 63, 78, 79, 105, 134, 162, 190, 207, 214, 252, 264, 310, 328, 359, 376, 423, 425, 447, 520, 528, 550, 580, 641, 646, 676, 705, 735, 803, 826, 841, 871, 928, 938, 956, 962, 974, 977, 996, 1010, 1031, 1033, 1082, 1115, 1123, 1146, 1179, 1183, 1187, 1198, 1213, 1223, 1250, 1288, 1293, 1319, 1320, 1337, 1354, 1381, 1421, 1456, 1456, 1480, 1482, 1489, 1498, 1507, 1518, 1522, 1554, 1630, 1663, 1703, 1792, 3022, 3023, 3055, 3081, 3090, 3094, 3145, 3152, 3159, 3162, 3181, 3182, 3184, 3207, 3221, 3260
Zero-point energy: 169.8 kcal/mol
Entropy at 298.15 K (vibrations below 60 cm^-1 counted as 60): 558.2 J/(mol K)
Rotational constants (GHz): 0.806, 0.259, 0.225

33
C=C[C@@H](OC)OC(=O)Cc1ccc(OC)cc1 C13H16O4
C -1.727 -0.456 1.565
C -1.447 1.083 -0.311
H 0.333 3.984 -0.185
C -0.012 3.020 -0.529
O 1.535 3.221 -2.266
H 2.624 1.733 -3.218
C 0.565 2.472 -1.677
H 2.552 -0.630 1.250
H -1.498 -3.971 2.096
O -1.168 -1.574 1.056
H -0.276 -1.860 2.879
C -2.462 0.299 0.485
C 0.135 1.234 -2.144
C -0.866 0.551 -1.453
O -1.609 -0.085 2.704
C -0.176 -2.254 1.864
H -1.182 -0.421 -1.810
C 0.383 -4.644 1.431
H -3.178 0.961 0.965
H -1.437 2.754 1.039
O 1.079 -2.006 1.353
H 1.389 -0.351 2.570
H 0.564 0.789 -3.028
H -2.986 -0.406 -0.157
H 1.387 -4.378 1.139
C -0.490 -3.712 1.801
C 1.504 -0.661 1.529
H 0.941 0.017 0.886
H 0.102 -5.687 1.416
H 1.405 2.552 -4.226
C -1.004 2.329 0.143
C 2.137 2.687 -3.429
H 2.882 3.411 -3.739

O/C=C/C=C\c1cccs1, C8H8OS

Vibrational wavenumbers, cm⁻¹: 38, 75, 143, 169, 196, 268, 279, 440, 470, 498, 534, 541, 587, 631, 707, 753, 766, 801, 846, 863, 870, 917, 950, 990, 1059, 1092, 1106, 1136, 1147, 1225, 1258, 1282, 1341, 1381, 1391, 1449, 1483, 1565, 1646, 1702, 3153, 3164, 3175, 3206, 3214, 3227, 3255, 3819
Zero-point energy: 86.9 kcal/mol
Entropy at 298.15 K (vibrations below 60 cm^-1 counted as 60): 406.3 J/(mol K)
Rotational constants (GHz): 2.779, 0.526, 0.461

18
O/C=C/C=C\c1cccs1 C8H8OS
H 2.297 -1.201 -0.808
H -1.197 0.025 -3.653
H -2.793 1.556 -1.913
C -1.451 0.467 -2.700
H 0.888 -0.741 -2.628
C -0.690 0.314 -1.607
C 0.040 -0.112 2.867
H 1.735 0.402 4.173
H -1.047 -0.714 1.037
C -0.109 -0.434 1.492
C 0.555 -0.420 -1.648
S 2.380 -0.014 1.859
H -0.775 -0.082 3.572
O -2.611 1.166 -2.772
H -0.995 0.776 -0.675
C 1.339 0.140 3.207
C 1.355 -0.710 -0.602
C 1.078 -0.417 0.799

CCO[C@@]1(B(O)O)CCCC[C@@H]1[C@@H](C)c1nc2ccccc2[nH]1, C17H25BN2O3

Vibrational wavenumbers, cm⁻¹: 38, 42, 67, 72, 74, 92, 115, 133, 139, 174, 177, 191, 204, 226, 241, 257, 271, 287, 305, 309, 328, 350, 365, 377, 401, 435, 451, 469, 475, 506, 512, 532, 569, 583, 593, 628, 633, 655, 705, 720, 745, 758, 776, 809, 821, 838, 860, 860, 882, 911, 914, 919, 945, 958, 964, 975, 986, 986, 1010, 1028, 1031, 1046, 1058, 1077, 1090, 1109, 1116, 1122, 1133, 1135, 1154, 1165, 1167, 1172, 1189, 1204, 1232, 1252, 1255, 1271, 1292, 1301, 1306, 1318, 1324, 1337, 1344, 1360, 1369, 1379, 1386, 1396, 1398, 1403, 1407, 1417, 1427, 1438, 1469, 1488, 1490, 1492, 1495, 1496, 1502, 1506, 1511, 1517, 1526, 1532, 1582, 1638, 1673, 2970, 3003, 3010, 3014, 3019, 3032, 3040, 3043, 3048, 3067, 3073, 3084, 3094, 3108, 3108, 3122, 3129, 3143, 3184, 3193, 3203, 3211, 3344, 3674, 3835
Zero-point energy: 258.6 kcal/mol
Entropy at 298.15 K (vibrations below 60 cm^-1 counted as 60): 626.6 J/(mol K)
Rotational constants (GHz): 0.493, 0.194, 0.176

48
CCO[C@@]1(B(O)O)CCCC[C@@H]1[C@@H](C)c1nc2ccccc2[nH]1 C17H25BN2O3
H 2.856 -1.720 1.156
H 2.575 3.892 -1.523
H -3.819 -2.252 4.139
H 0.800 -1.329 2.310
H -0.982 -1.022 -1.752
H -1.911 2.274 1.945
B -0.117 0.700 -2.282
H -2.495 0.611 1.781
H 2.264 -3.162 0.324
H 3.728 2.118 -0.276
C 1.721 0.201 -0.462
H 3.749 -0.198 -1.099
C -2.435 1.580 1.289
O -0.829 -0.423 -2.517
C -1.900 -1.943 3.255
C -3.935 -2.400 1.997
C 0.146 -1.627 0.329
H -1.664 2.436 -0.526
C 2.558 -2.122 0.185
H -2.250 0.776 -0.698
C -3.263 -2.202 3.214
H -3.448 1.948 1.130
C -1.242 -1.879 2.032
O -0.408 0.967 0.220
C -1.900 -2.074 0.808
H 1.991 0.509 0.559
H 4.256 2.056 -1.950
C 1.028 2.574 -0.831
H 3.433 -2.107 -0.458
N -0.999 -1.928 -0.236
H -0.391 1.221 -4.110
H -3.782 -2.495 -0.154
C 3.394 1.908 -1.297
H 2.654 0.216 -2.405
C 2.267 2.855 -1.673
H 0.219 3.236 -1.142
H 1.230 -1.660 -1.437
C 0.540 1.114 -0.861
O 0.053 1.564 -3.330
C -1.714 1.460 -0.033
H 2.028 2.739 -2.729
H -4.997 -2.600 2.012
C -3.267 -2.344 0.784
H 1.245 2.799 0.218
H -1.385 -1.787 4.193
C 2.926 0.461 -1.372
N 0.071 -1.630 1.690
C 1.403 -1.314 -0.416